Bird cut from copper chloride, Cu10Cl10, computed

Root-mean-square spreads of the atoms along three axes (Å): as cut 3.5 × 2.9 × 1.3, relaxed 2.6 × 1.7 × 1.4

Energy released: 15.5 eV, ±2%

Bird cut from silicon carbide, C16H42Si19, heated, 1.5 ps at each temperature

| temperature (K) | bonds left from before heating | pieces | outcome |
| --- | --- | --- | --- |
| 300 | 100% | 1 | holds its shape |
| 700 | 100% | 1 | holds its shape |
| 1100 | 100% | 1 | holds its shape |
| 1600 | 100% | 1 | holds its shape |
| 2200 | 100% | 1 | holds its shape |

Cactus cut from table salt, Na13Cl13, heated, 1.5 ps at each temperature

| temperature (K) | bonds left from before heating | pieces | outcome |
| --- | --- | --- | --- |
| 300 | 95% | 1 | bends but holds |
| 700 | 95% | 1 | bends but holds |
| 1100 | 79% | 1 | rearranges |
| 1600 | 56% | 1 | loses its order |
| 2200 | 40% | 1 | loses its order |

Relaxed (Å):
Cl -7.74 -0.06 7.87
Na -6.00 0.24 6.06
Cl -4.05 1.16 7.69
Na -5.94 0.46 9.58
Cl -4.19 -0.01 11.47
Na 0.46 1.43 -0.07
Cl -0.93 -0.68 0.25
Na -2.46 -0.44 2.35
Cl -4.30 -0.28 4.10
Na -2.45 0.16 9.53
Cl -0.47 1.25 10.92
Na -2.12 0.46 13.01
Cl 2.44 1.12 1.45
Na 1.11 -1.22 1.92
Cl -0.39 0.09 3.98
Na -2.38 0.20 5.88
Cl -0.81 -1.01 7.71
Na 1.35 0.01 12.48
Cl -0.18 -0.35 14.45
Na 0.91 -1.49 5.80
Cl 2.60 -2.04 3.90
Na 1.05 0.49 8.93
Cl 3.05 -0.42 10.47
Na 2.49 0.66 4.03
Cl 2.63 0.56 6.70
Na 4.35 -0.43 8.32

Gate cut from calcium oxide, Ca14O14, heated, 1.5 ps at each temperature

| temperature (K) | bonds left from before heating | pieces | outcome |
| --- | --- | --- | --- |
| 300 | 100% | 1 | bends but holds |
| 700 | 100% | 1 | bends but holds |
| 1100 | 100% | 1 | bends but holds |
| 1600 | 84% | 1 | rearranges |
| 2200 | 79% | 1 | rearranges |

Rocket cut from silver chloride, Ag22Cl22

Root-mean-square spreads of the atoms along three axes (Å): as cut 6.2 × 2.6 × 2.0, relaxed 4.1 × 2.3 × 2.0

Energy released: 15.7 eV, ±2%

As cut (Å):
Ag -2.70 -5.39 -2.68
Cl -2.71 -5.40 -0.00
Ag -2.69 -2.71 -0.02
Cl -2.68 -0.01 0.02
Ag -2.72 0.00 2.73
Cl -2.69 0.03 5.42
Ag -2.72 -0.04 8.13
Cl -2.72 -0.00 10.82
Ag -2.73 -0.01 13.52
Cl -2.69 2.72 -2.68
Ag -2.71 2.71 0.02
Ag -2.68 5.41 -2.67
Cl 0.02 -2.68 0.01
Ag 0.02 -2.70 2.72
Cl -0.03 -2.72 5.39
Ag 0.02 -2.70 8.10
Cl 0.02 -2.70 10.77
Ag 0.03 -2.69 13.47
Cl -0.05 -2.70 16.21
Ag 0.01 -0.00 0.02
Cl 0.01 0.02 2.71
Ag -0.00 -0.01 5.41
Cl -0.03 0.03 8.10
Ag -0.01 0.02 10.80
Cl -0.01 0.03 13.49
Ag -0.02 -0.01 16.20
Cl 0.00 0.00 18.91
Cl -0.00 2.68 0.01
Ag 2.71 -2.69 -0.00
Cl 2.74 -2.66 2.69
Ag 2.73 -2.69 5.40
Cl 2.71 -2.72 8.09
Ag 2.67 -2.68 10.81
Cl 2.68 -2.70 13.54
Cl 2.75 0.02 0.01
Ag 2.71 0.04 2.72
Cl 2.69 -0.03 5.40
Ag 2.68 -0.00 8.08
Cl 2.70 0.00 10.81
Ag 2.71 0.07 13.50
Cl 2.74 -0.01 16.19
Cl 5.37 -0.04 -2.68
Ag 5.39 -0.02 -0.00
Ag 8.09 0.01 -2.68

Relaxed (Å):
Ag -0.35 -2.27 2.53
Cl -1.79 -3.35 4.34
Ag -2.56 -1.07 4.01
Cl -3.30 1.04 3.04
Ag -2.10 1.93 5.01
Cl -1.23 2.76 7.12
Ag -0.80 0.35 8.12
Cl -3.13 -0.55 6.61
Ag -3.43 -1.89 8.56
Cl -1.38 -2.13 0.08
Ag -1.48 0.07 1.45
Ag 0.17 0.14 -1.02
Cl 2.22 -1.13 -1.12
Ag 0.23 0.24 3.72
Cl 0.65 -0.57 6.04
Ag -1.16 -2.51 6.66
Cl 0.01 -3.29 8.69
Ag 1.02 -4.83 11.16
Cl -3.65 -3.32 10.44
Ag 0.23 2.36 1.18
Cl 0.20 2.83 3.66
Ag 1.15 2.68 6.48
Cl 1.87 1.29 8.90
Ag 1.09 -0.31 10.53
Cl -1.75 -0.35 10.37
Ag -1.47 -2.67 11.24
Cl -1.17 -4.90 12.10
Cl -1.46 1.87 -0.57
Ag 1.21 -2.92 0.21
Cl 3.48 -0.55 3.51
Ag 3.21 0.26 6.19
Cl 4.31 -1.66 7.40
Ag 2.36 -2.70 8.44
Cl 3.24 -4.67 10.25
Cl 2.77 2.15 0.97
Ag 3.08 2.47 3.36
Cl 3.51 2.73 5.74
Ag 3.89 -0.31 9.45
Cl 4.21 -0.33 11.88
Ag 3.51 -2.53 11.30
Cl 0.68 -2.00 12.23
Cl 1.34 -4.48 2.13
Ag 1.71 -0.22 1.41
Ag 2.46 -2.59 3.00

Six-legged bug cut from gallium nitride, Ga11N11, heated, 1.5 ps at each temperature

temperature (K)  bonds left from before heating  pieces  outcome
300              96%                             1       bends but holds
700              96%                             1       bends but holds
1100             93%                             1       bends but holds
1600             89%                             1       bends but holds
2200             89%                             1       bends but holds